**Calculated tautomeric equilibria (gas phase, 298.15 K, from a machine-learned potential, ±0.02 eV)**

tautomer A: tautomer B | ΔH (A to B) (eV) | ΔG (A to B) (eV)
C=CCC(=C=O)C(N)=O: C=CCC(=C=O)C(=N)O | 0.491 | 0.490
CC(C)(C)CC(=O)Br: CC(C)(C)C=C(O)Br | 0.912 | 0.883
CN(C)CNC(=O)C(N)C(N)=O: CN(C)CN=C(O)C(=N)C(N)O | 1.501 | 1.498
CN(C)CNC(=O)C(N)C(N)=O: CN(C)CNC(=O)C(N)=C(N)O | 0.509 | 0.520
CN(C)CNC(=O)C(N)C(N)=O: CN(C)CNC(O)=C(N)C(=N)O | 1.081 | 1.102
CN(C)CNC(=O)C(N)C(N)=O: CN(C)CN=C(O)C(N)C(N)=O | 0.593 | 0.588
CC(=O)OC=CC=CC1CCC1: C=C(O)OC=CC=CC1CCC1 | 1.117 | 1.142
CC(=O)CC(C)(C)NC(C)=O: CC(=O)NC(C)(C)C=C(C)O | 0.514 | 0.542
CC(=O)CC(C)(C)NC(C)=O: C=C(O)NC(C)(C)C=C(C)O | 1.533 | 1.596
CC(=O)CC(C)(C)NC(C)=O: C=C(O)NC(C)(C)CC(C)=O | 1.099 | 1.188
CC(=O)CC(C)(C)NC(C)=O: CC(=O)CC(C)(C)N=C(C)O | 0.683 | 0.719
CC(=O)CC=C=CCl: C=C(O)C=CC=CCl | -0.425 | -0.358
CC(=O)CC=C=CCl: C=C(O)CC=C=CCl | 0.502 | 0.541
CC(=O)CC=C=CCl: CC(=O)C=CC=CCl | -0.848 | -0.801
CC(=O)CC=C=CCl: CC(O)=CC=C=CCl | 0.273 | 0.298